A relaxed molecule, computed positions (Å). Atoms in no particular order

atom	x (Å)	y (Å)	z (Å)
O1	-1.129	-3.775	0.727
H2	1.001	2.797	0.128
C3	0.344	-0.636	-1.652
H4	2.102	1.448	-0.178
H5	-1.580	1.287	-0.978
O6	0.453	-3.229	-0.650
C7	0.295	-0.588	-0.141
H8	1.527	-0.642	-3.090
C9	0.076	0.868	0.371
O10	1.598	-0.611	-2.126
H11	1.347	0.563	2.108
H12	-1.721	-1.367	-0.221
N13	-0.454	-2.961	0.121
H14	-0.368	0.291	2.437
C15	-0.800	-1.519	0.338
C16	0.336	0.904	1.878
H17	-2.088	0.803	0.644
H18	1.259	-0.931	0.232
H19	0.886	1.891	-1.377
H20	0.236	1.926	2.242
C21	-1.340	1.364	0.082
O22	-0.627	-0.660	-2.365
H23	-1.004	-1.433	1.399
H24	-1.426	2.409	0.380
C25	1.079	1.801	-0.308

Bonds of each atom but hydrogen, with their lengths:
O1: N13 1.219
C3: C7 1.513, O10 1.341, O22 1.205
O6: N13 1.220
C7: C3 1.513, C9 1.559, C15 1.515, H18 1.089
C9: C7 1.559, C16 1.530, C21 1.528, C25 1.529
O10: C3 1.341, H8 0.967
N13: O1 1.219, O6 1.220, C15 1.499
C15: C7 1.515, H12 1.088, N13 1.499, H23 1.084
C16: C9 1.530, H11 1.091, H14 1.088, H20 1.089
C21: H5 1.090, C9 1.528, H17 1.091, H24 1.090
O22: C3 1.205
C25: H2 1.090, H4 1.090, C9 1.529, H19 1.090

Double bonds: O1=N13, C3=O22

SMILES: CC(C)(C)[C@@H](C[N+](=O)[O-])C(=O)O

Atoms in the order of the SMILES: C25, C9, C16, C21, C7, C15, N13, O1, O6, C3, O22, O10